# Calculated isomers of C11H22N4 (gas phase, 298.15 K, ±0.7 kcal/mol)

isomer: ΔH relative to the lowest isomer listed (kcal/mol)
C(=N\[C@H]1CCCCCCN1)/[C@H]1CCNN1: 46.1
C1CN[C@H]2N[C@@H]3CNCC[C@H]3C[C@H]2NC1: 15.7
CC(C)(C)N[C@H](c1nnc[nH]1)C(C)(C)C: 3.9
CC(C)CN(C)c1nc(C(C)(C)C)n[nH]1: 0.0